Calculated conformers of C#CC[C@@H](C(=O)OC)c1ccccc1 (isolated molecules, atoms numbered as in the SMILES, hydrogens last, ±0.1 kcal/mol):

conformer  shape                                                                     relative energy (kcal/mol)
1          C2-C3-C4-C5 66°; C3-C4-C5-O6 39°; C4-C5-O7-C8 -177°; C3-C4-C9-C10 112°    0.00
2          C2-C3-C4-C5 176°; C3-C4-C5-O6 27°; C4-C5-O7-C8 -176°; C3-C4-C9-C10 113°   0.13
3          C2-C3-C4-C5 173°; C3-C4-C5-O6 -138°; C4-C5-O7-C8 178°; C3-C4-C9-C10 -58°  1.56
4          C2-C3-C4-C5 -57°; C3-C4-C5-O6 124°; C4-C5-O7-C8 179°; C3-C4-C9-C10 100°   2.30